Bonds broken and formed (calculated, gas phase, 298.15 K, bond dissociation enthalpies in kJ/mol, ±2 kJ/mol)

C#CCC(O)C(O)C(N)=O + C → CN + C#CCC(O)C(O)C=O
Broken: N-C in C#CCC(O)C(O)C(N)=O 437.2, C-H in C 438.0
Formed: N-C in CN 352.4, C-H in C#CCC(O)C(O)C=O 386.2
ΔH = 875.2 - 738.6 = 136.6 kJ/mol

[N-]=[N+]=NC(=O)c1ncccc1C1CC1 + [H][H] → c1cncc(C2CC2)c1 + [N-]=[N+]=NC=O
Broken: C-C in [N-]=[N+]=NC(=O)c1ncccc1C1CC1 390.1, H-H in [H][H] 435.4
Formed: C-H in c1cncc(C2CC2)c1 443.6, C-H in [N-]=[N+]=NC=O 397.3
ΔH = 825.5 - 840.9 = -15.4 kJ/mol